A molecule relaxed and distorted, calculated positions (Å). Atoms in the order of the SMILES, hydrogens last

# Cc1ccc(C=C=CS(C)(=O)=O)cc1

2.406 eV higher:
26
positions
C 3.728 1.746 1.710
C 2.587 0.790 1.306
C 2.693 -0.585 1.173
C 1.638 -1.251 0.874
C 0.345 -0.709 0.641
C -0.844 -1.611 0.291
C -1.976 -1.238 0.010
C -3.152 -0.800 -0.213
S -3.618 -0.109 -1.752
C -2.206 -0.363 -2.778
O -4.651 -1.004 -2.434
O -3.961 1.242 -1.738
C 0.288 0.584 0.812
C 1.322 1.393 1.075
H 4.554 1.181 2.127
H 3.469 2.434 2.394
H 4.104 2.294 0.755
H 3.653 -1.013 1.423
H 1.769 -2.364 0.777
H -0.583 -2.713 0.173
H -3.972 -0.648 0.520
H -1.399 0.235 -2.372
H -1.910 -1.422 -2.860
H -2.520 0.051 -3.731
H -0.785 1.143 0.604
H 1.150 2.547 1.271

Relaxed:
26
positions
C 3.734 1.744 1.675
C 2.563 0.869 1.332
C 2.705 -0.509 1.197
C 1.620 -1.310 0.856
C 0.363 -0.749 0.640
C -0.762 -1.618 0.271
C -1.986 -1.196 0.053
C -3.170 -0.726 -0.216
S -3.627 -0.160 -1.827
C -2.156 -0.345 -2.782
O -4.623 -1.050 -2.345
O -3.919 1.238 -1.712
C 0.214 0.635 0.775
C 1.299 1.426 1.117
H 4.552 1.159 2.090
H 3.454 2.505 2.401
H 4.106 2.258 0.788
H 3.672 -0.963 1.364
H 1.752 -2.380 0.757
H -0.560 -2.678 0.171
H -3.969 -0.620 0.507
H -1.363 0.259 -2.351
H -1.881 -1.395 -2.826
H -2.423 0.021 -3.771
H -0.756 1.088 0.616
H 1.164 2.495 1.222